## Calculated conformers (gas phase, atoms numbered as in the SMILES, hydrogens last, from a machine-learned potential, ±0.1 kcal/mol)

### C[S@@](=O)COC(=O)OCc1ccc(Cl)cc1

| conformer | shape | energy above the lowest (kcal/mol) |
| --- | --- | --- |
| 1 | C1-S2-C4-O5 -61°; S2-C4-O5-C6 -90°; C4-O5-C6-O7 -16°; O5-C6-O8-C9 -176°; C6-O8-C9-C10 99° | 0.00 |
| 2 | C1-S2-C4-O5 -61°; S2-C4-O5-C6 -94°; C4-O5-C6-O7 -13°; O5-C6-O8-C9 175°; C6-O8-C9-C10 -83° | 0.77 |
| 3 | C1-S2-C4-O5 65°; S2-C4-O5-C6 90°; C4-O5-C6-O7 3°; O5-C6-O8-C9 -175°; C6-O8-C9-C10 82° | 0.80 |
| 4 | C1-S2-C4-O5 168°; S2-C4-O5-C6 -82°; C4-O5-C6-O7 -2°; O5-C6-O8-C9 -175°; C6-O8-C9-C10 80° | 1.37 |

### Cc1ccc([C@@H]2CCC=C[C@@H]2C)cc1

| conformer | shape | energy above the lowest (kcal/mol) |
| --- | --- | --- |
| 1 | C4-C5-C6-C7 26° | 0.00 |
| 2 | C4-C5-C6-C7 -152° | 0.01 |
| 3 | C4-C5-C6-C7 81° | 1.00 |
| 4 | C4-C5-C6-C7 80° | 1.01 |

### Cc1ccc([C@@H]2CCC=C[C@H]2C)cc1

| conformer | shape | energy above the lowest (kcal/mol) |
| --- | --- | --- |
| 1 | C4-C5-C6-C7 61° | 0.00 |
| 2 | C4-C5-C6-C7 98° | 1.42 |
| 3 | C4-C5-C6-C7 -80° | 1.43 |
| 4 | C4-C5-C6-C7 98° | 1.46 |

### CC(=O)N[C@@H](c1nsc(Cl)n1)[C@H]1CNSC1

| conformer | shape | energy above the lowest (kcal/mol) |
| --- | --- | --- |
| 1 | C1-C2-N4-C5 -176°; C2-N4-C5-C6 139°; N4-C5-C6-N7 34°; N4-C5-C12-C13 51°; hydrogen bond N14-H···O3 2.18 Å | 0.00 |
| 2 | C1-C2-N4-C5 -170°; C2-N4-C5-C6 130°; N4-C5-C6-N7 9°; N4-C5-C12-C13 -55° | 1.36 |
| 3 | C1-C2-N4-C5 -177°; C2-N4-C5-C6 140°; N4-C5-C6-N7 -137°; N4-C5-C12-C13 63° | 1.71 |
| 4 | C1-C2-N4-C5 179°; C2-N4-C5-C6 159°; N4-C5-C6-N7 24°; N4-C5-C12-C13 173° | 1.87 |
| 5 | C1-C2-N4-C5 -174°; C2-N4-C5-C6 139°; N4-C5-C6-N7 30°; N4-C5-C12-C13 61° | 2.00 |

### C[Si@@](CO)(CB(O)O)[C@@H]1CCCS[C@@H]1Br

| conformer | shape | energy above the lowest (kcal/mol) |
| --- | --- | --- |
| 1 | C1-Si2-C3-O4 161°; Si2-C3-O4-H21 -180°; C1-Si2-C5-B6 166°; Si2-C5-B6-O7 64°; C5-B6-O7-H24 -8°; Si2 on C9 equatorial; Br15 on C14 axial; hydrogen bond O7-H···O4 1.85 Å | 0.00 |
| 2 | C1-Si2-C3-O4 159°; Si2-C3-O4-H21 62°; C1-Si2-C5-B6 -69°; Si2-C5-B6-O7 110°; C5-B6-O7-H24 -179°; Si2 on C9 equatorial; Br15 on C14 axial; hydrogen bond O8-H···O4 1.92 Å | 1.47 |
| 3 | C1-Si2-C3-O4 -65°; Si2-C3-O4-H21 174°; C1-Si2-C5-B6 -111°; Si2-C5-B6-O7 -81°; C5-B6-O7-H24 1°; Si2 on C9 equatorial; Br15 on C14 axial | 2.02 |
| 4 | C1-Si2-C3-O4 -178°; Si2-C3-O4-H21 -173°; C1-Si2-C5-B6 65°; Si2-C5-B6-O7 93°; C5-B6-O7-H24 -3°; Si2 on C9 equatorial; Br15 on C14 axial | 2.35 |
| 5 | C1-Si2-C3-O4 52°; Si2-C3-O4-H21 -56°; C1-Si2-C5-B6 -77°; Si2-C5-B6-O7 80°; C5-B6-O7-H24 -178°; Si2 on C9 equatorial; Br15 on C14 axial | 6.76 |

### C[Si@@](CO)(CB(O)O)[C@@H]1CCCS[C@H]1Br

| conformer | shape | energy above the lowest (kcal/mol) |
| --- | --- | --- |
| 1 | C1-Si2-C3-O4 53°; Si2-C3-O4-H21 166°; C1-Si2-C5-B6 -178°; Si2-C5-B6-O7 57°; C5-B6-O7-H24 179°; Si2 on C9 axial; Br15 on C14 axial | 0.00 |
| 2 | C1-Si2-C3-O4 51°; Si2-C3-O4-H21 176°; C1-Si2-C5-B6 -41°; Si2-C5-B6-O7 134°; C5-B6-O7-H24 3°; Si2 on C9 equatorial; Br15 on C14 equatorial; hydrogen bond O8-H···O4 1.83 Å | 0.07 |
| 3 | C1-Si2-C3-O4 55°; Si2-C3-O4-H21 179°; C1-Si2-C5-B6 50°; Si2-C5-B6-O7 116°; C5-B6-O7-H24 5°; Si2 on C9 axial; Br15 on C14 axial | 0.14 |
| 4 | C1-Si2-C3-O4 53°; Si2-C3-O4-H21 174°; C1-Si2-C5-B6 171°; Si2-C5-B6-O7 74°; C5-B6-O7-H24 -180°; Si2 on C9 axial; Br15 on C14 axial | 1.03 |
| 5 | C1-Si2-C3-O4 51°; Si2-C3-O4-H21 -58°; C1-Si2-C5-B6 -77°; Si2-C5-B6-O7 82°; C5-B6-O7-H24 -178°; Si2 on C9 axial; Br15 on C14 axial | 2.21 |